Calculated acidities (gas phase, 298.15 K, ±3 kJ/mol)

COc1ncc(Oc2cc(N(C)C)cc(Cl)c2C)[nH]1:

ion formed	atom	deprotonation enthalpy (kJ/mol)
COc1ncc(Oc2cc(N(C)C)cc(Cl)c2C)[n-]1	N	1407.6

COc1ncc(S)c2c(NN)cnc(N(C)C)c12:

ion formed	atom	deprotonation enthalpy (kJ/mol)
COc1ncc([S-])c2c(NN)cnc(N(C)C)c12	S	1371.0

COc1ncccc1C(=O)N[Si](C)(C)C:

ion formed	atom	deprotonation enthalpy (kJ/mol)
COc1ncccc1C(=O)[N-][Si](C)(C)C	N	1490.0

COc1ncn[nH]1:

ion formed	atom	deprotonation enthalpy (kJ/mol)
COc1ncn[n-]1	N	1442.0